# Conformers (computed, isolated molecules, atoms numbered as in the SMILES, hydrogens last, ±0.4 kJ/mol)

## C=CCS/C=C\CC(C)=O

conformer	shape	energy above the lowest (kJ/mol)
1	C1-C2-C3-S4 -117°; C2-C3-S4-C5 64°; C3-S4-C5-C6 157°; C5-C6-C7-C8 101°; C6-C7-C8-C9 -78°	0.0
2	C1-C2-C3-S4 118°; C2-C3-S4-C5 -63°; C3-S4-C5-C6 168°; C5-C6-C7-C8 104°; C6-C7-C8-C9 -81°	1.3
3	C1-C2-C3-S4 -117°; C2-C3-S4-C5 65°; C3-S4-C5-C6 153°; C5-C6-C7-C8 -151°; C6-C7-C8-C9 177°	1.9
4	C1-C2-C3-S4 2°; C2-C3-S4-C5 71°; C3-S4-C5-C6 173°; C5-C6-C7-C8 104°; C6-C7-C8-C9 -82°	5.7

## C=CCS/C=C\CCO

conformer	shape	energy above the lowest (kJ/mol)
1	C1-C2-C3-S4 -118°; C2-C3-S4-C5 64°; C3-S4-C5-C6 -170°; C5-C6-C7-C8 -103°; C6-C7-C8-O9 64°	0.0
2	C1-C2-C3-S4 119°; C2-C3-S4-C5 -63°; C3-S4-C5-C6 170°; C5-C6-C7-C8 86°; C6-C7-C8-O9 60°	2.8
3	C1-C2-C3-S4 -117°; C2-C3-S4-C5 65°; C3-S4-C5-C6 153°; C5-C6-C7-C8 105°; C6-C7-C8-O9 63°	3.9
4	C1-C2-C3-S4 119°; C2-C3-S4-C5 -63°; C3-S4-C5-C6 173°; C5-C6-C7-C8 95°; C6-C7-C8-O9 178°	4.2
5	C1-C2-C3-S4 117°; C2-C3-S4-C5 -65°; C3-S4-C5-C6 174°; C5-C6-C7-C8 107°; C6-C7-C8-O9 64°	5.0

## C=CCS/C=C\CF

conformer	shape	energy above the lowest (kJ/mol)
1	C1-C2-C3-S4 117°; C2-C3-S4-C5 -64°; C3-S4-C5-C6 -153°; C5-C6-C7-F8 140°	0.0
2	C1-C2-C3-S4 117°; C2-C3-S4-C5 -64°; C3-S4-C5-C6 155°; C5-C6-C7-F8 -142°	1.3
3	C1-C2-C3-S4 118°; C2-C3-S4-C5 74°; C3-S4-C5-C6 -149°; C5-C6-C7-F8 140°	4.8
4	C1-C2-C3-S4 -1°; C2-C3-S4-C5 -71°; C3-S4-C5-C6 155°; C5-C6-C7-F8 -136°	4.9
5	C1-C2-C3-S4 3°; C2-C3-S4-C5 74°; C3-S4-C5-C6 157°; C5-C6-C7-F8 -140°	6.0

## C=CCS/C=C\CO

conformer	shape	energy above the lowest (kJ/mol)
1	C1-C2-C3-S4 118°; C2-C3-S4-C5 -64°; C3-S4-C5-C6 -156°; C5-C6-C7-O8 134°; C6-C7-O8-H18 -59°	0.0
2	C1-C2-C3-S4 117°; C2-C3-S4-C5 -65°; C3-S4-C5-C6 156°; C5-C6-C7-O8 -132°; C6-C7-O8-H18 58°	0.9
3	C1-C2-C3-S4 117°; C2-C3-S4-C5 -65°; C3-S4-C5-C6 -155°; C5-C6-C7-O8 149°; C6-C7-O8-H18 177°	3.7
4	C1-C2-C3-S4 -118°; C2-C3-S4-C5 -72°; C3-S4-C5-C6 151°; C5-C6-C7-O8 -133°; C6-C7-O8-H18 61°	4.7